## Isomers (computed, gas phase, 298.15 K)

### C7H7NO (±0.8 kJ/mol)

isomer,relative enthalpy (kJ/mol)
C=C[C@@H](C=O)/C=C/C#N,4
C=C[C@@H](C=O)/C=C\C#N,0

### C14H22N2O3 (±1.2 kJ/mol)

isomer,relative enthalpy (kJ/mol)
COC(=O)[C@@]1(N(C#N)[C@@H]2CCCCCO2)CC[C@@H]1C,15
COC(=O)[C@@]1(N(C#N)[C@@H]2CCCCCO2)CC[C@H]1C,9
COC(=O)[C@@]1(N(C#N)[C@H]2CCCCCO2)CC[C@@H]1C,8
COC(=O)[C@@]1(N(C#N)[C@H]2CCCCCO2)CC[C@H]1C,0

### C8H9ClN2 (±0.9 kJ/mol)

isomer,relative enthalpy (kJ/mol)
ClC[N@@]1C[C@H]1c1ccncc1,25
ClC[N@@]1C[C@@H]1c1ccncc1,0

### C9H12O2 (±0.9 kJ/mol)

isomer,relative enthalpy (kJ/mol)
COC[C@@H]1C[C@@H]1c1ccco1,1
COC[C@@H]1C[C@H]1c1ccco1,0

### C8H7BrF3NO2S (±3 kJ/mol)

isomer,relative enthalpy (kJ/mol)
O=S(=O)(NCC(F)(F)F)c1cccc(Br)c1,5
O=S(=O)(NCBr)c1cccc(C(F)(F)F)c1,0

### C7H15NO (±1.7 kJ/mol)

isomer,relative enthalpy (kJ/mol)
NC[C@@H]1CC[C@H]1CCO,73
N[C@@H]1CC[C@H](CCO)C1,0